Tautomers (calculated, isolated molecules, 298.15 K, ±0.6 kcal/mol):

tautomer A: tautomer B; ΔH (A to B) (kcal/mol); ΔG (A to B) (kcal/mol)
- CC(=O)NCC=CC(=O)CN(C)C: C=C(O)NCC=CC(=O)CN(C)C; 25.4; 25.7
- CC(=O)NCC=CC(=O)CN(C)C: CC(O)=NCC=CC(O)=CN(C)C; 18.1; 18.1
- CC(=O)NCC=CC(=O)CN(C)C: C=C(O)NCC=CC(O)=CN(C)C; 29.3; 29.5
- CC(=O)NCC=CC(=O)CN(C)C: CC(=O)NCC=CC(O)=CN(C)C; 5.2; 5.2
- CC(=O)NCC=CC(=O)CO: CC(=O)NCC=CC(O)=CO; 7.2; 7.4
- CC(=O)NCC=CC(=O)CO: CC(O)=NCC=CC(=O)CO; 12.0; 12.3
- CC(=O)NCC=CC(=O)CO: CC(O)=NCC=CC(O)C=O; 19.5; 19.7
- CC(=O)NCC=CC(=O)CO: C=C(O)NCC=CC(=O)CO; 25.0; 25.9
- CC(=O)NCC=CC(=O)CS: CC(=O)NCC=CC(O)C=S; 14.9; 14.8
- CC(=O)NCC=CC(=O)CS: CC(O)=NCC=CC(O)=CS; 19.5; 19.8
- CC(=O)NCC=CC(=O)CS: C=C(O)NCC=CC(O)=CS; 31.2; 31.9
- CC(=O)NCC=CC(=O)CS: CC(=O)NCC=CC(O)=CS; 4.3; 4.1
- CC(=O)OCC(=O)C=CCBr: CC(=O)OC=C(O)C=CCBr; 6.7; 6.5
- CC(=O)OCC(=O)C=CCBr: C=C(O)OCC(=O)C=CCBr; 26.3; 26.9
- CC(=O)OCC(=O)C=CCBr: C=C(O)OC=C(O)C=CCBr; 34.0; 34.3
- CC(=O)OCC(=O)C=CCC(C)C: C=C(O)OC=C(O)CC=CC(C)C; 36.2; 36.6
- CC(=O)OCC(=O)C=CCC(C)C: C=C(O)OCC(=O)CC=CC(C)C; 29.2; 29.4
- CC(=O)OCC(=O)C=CCC(C)C: CC(=O)OC=C(O)CC=CC(C)C; 10.8; 10.4
- CC(=O)OCC(=O)C=CCC(C)C: CC(=O)OC=C(O)C=CCC(C)C; 7.8; 7.7
- CC(=O)OCC(=O)C=CCC(F)(F)F: C=C(O)OC=C(O)C=CCC(F)(F)F; 31.6; 32.1
- CC(=O)OCC(=O)C=CCC(F)(F)F: CC(=O)OC=C(O)C=CCC(F)(F)F; 7.8; 8.0
- CC(=O)OCC(=O)C=CCC(F)(F)F: C=C(O)OC=C(O)CC=CC(F)(F)F; 37.5; 37.8
- CC(=O)OCC(=O)C=CCC(F)(F)F: C=C(O)OCC(=O)CC=CC(F)(F)F; 29.2; 29.6
- CC(=O)OCC(=O)C=CCC(N)=O: CC(=O)OCC(=O)C=CC=C(N)O; 17.1; 16.6
- CC(=O)OCC(=O)C=CCC(N)=O: C=C(O)OCC(O)=CC=CC(N)=O; 32.7; 31.7
- CC(=O)OCC(=O)C=CCC(N)=O: C=C(O)OC=C(O)C=CC=C(N)O; 50.9; 50.6
- CC(=O)OCC(=O)C=CCC(N)=O: CC(=O)OCC(=O)CC=CC(=N)O; 13.2; 12.7
- CC(=O)OCC(=O)C=CCC1CC1: CC(=O)OCC(O)=CC=CC1CC1; 5.3; 5.6
- CC(=O)OCC(=O)C=CCC1CC1: C=C(O)OC=C(O)C=CCC1CC1; 33.8; 34.3
- CC(=O)OCC(=O)C=CCC1CC1: CC(=O)OC=C(O)CC=CC1CC1; 9.7; 9.3
- CC(=O)OCC(=O)C=CCC1CC1: C=C(O)OC=C(O)CC=CC1CC1; 36.2; 36.5